# Reaction enthalpies from bond strengths (calculated, isolated molecules, 298.15 K, bond dissociation enthalpies in kJ/mol, ±2 kJ/mol)

COC(=O)C=CCC#N + Br -> CBr + N#CCC=CC(=O)O: ΔH -19.1 kJ/mol
  broken: C-O in COC(=O)C=CCC#N 371.9, Br-H in Br 364.7
  formed: C-Br in CBr 293.5, O-H in N#CCC=CC(=O)O 462.2

COC(=O)C=CCC(=O)O + OO -> O=C(O)CC=CC(=O)OO + CO: ΔH 0.2 kJ/mol
  broken: O-C in COC(=O)C=CCC(=O)O 368.4, O-O in OO 209.5
  formed: O-O in O=C(O)CC=CC(=O)OO 193.6, C-O in CO 384.1

COC(=O)C=CNC(C)=O + ClCl -> COC(=O)Cl + CC(=O)NC=CCl: ΔH -50.3 kJ/mol
  broken: C-C in COC(=O)C=CNC(C)=O 476.3, Cl-Cl in ClCl 242.0
  formed: C-Cl in COC(=O)Cl 359.7, C-Cl in CC(=O)NC=CCl 408.9